Heats of reaction (calculated, gas phase, 298.15 K, machine-learned potential, ±2 kJ/mol)

| reaction | heat of reaction (kJ/mol) |
| --- | --- |
| N#CCC(O)CCF + C (methane) -> CCC(O)CC#N + CF (fluoromethane) | 26.2 |
| N#CCC(O)CCF -> N#CCC(=O)CCF + [H][H] (hydrogen) | 78.0 |
| C=C=CN(C)C + Cl (hydrogen chloride) -> CC(Cl)=CN(C)C | -107.8 |
| C=C=CN(C)C + Br (hydrogen bromide) -> C=CC(Br)N(C)C | -130.0 |
| N#CCC#CCCCl + O (water) -> N#CCC#CCCO + Cl (hydrogen chloride) | 19.6 |
| N#CCC#CCCCl -> C=CC#CCC#N + Cl (hydrogen chloride) | 53.5 |